Reaction enthalpies from bond strengths, calculated (isolated molecules, 298.15 K, bond dissociation enthalpies in kcal/mol, ±0.6 kcal/mol)

C=Cc1cccc(C(=O)NCF)c1 + OO → ONCF + C=Cc1cccc(C(=O)O)c1: ΔH -29.8 kcal/mol
  broken: N-C in C=Cc1cccc(C(=O)NCF)c1 93.2, O-O in OO 50.1
  formed: N-O in ONCF 63.5, C-O in C=Cc1cccc(C(=O)O)c1 109.6